Calculated positions (Å) and forces (meV/Å, ±9), distorted molecules. Atoms in the order of the SMILES, hydrogens last

**C=C[C@H](N/C=C\OC)c1ccc([N+](=O)[O-])cc1**

Energy above the relaxed shape: 557 meV

atom x y z Fx Fy Fz
C1 -0.353 3.550 -0.262 858 -1225 -44
C2 -0.260 2.296 -0.764 -1026 1212 -270
C3 0.068 1.076 0.038 -938 -136 -764
N4 1.208 0.431 -0.569 448 1429 -1124
C5 1.763 -0.616 0.113 53 -1423 947
C6 3.081 -0.850 0.153 -144 -1544 937
O7 3.965 -0.066 -0.490 -1317 809 -1261
C8 5.257 -0.168 -0.063 1410 -1203 1782
C9 -1.166 0.140 0.086 1991 1039 11
C10 -2.026 0.214 1.164 512 1361 667
C11 -3.127 -0.574 1.204 -1722 -142 1819
C12 -3.361 -1.453 0.174 -907 -811 262
N13 -4.542 -2.323 0.244 -1407 -1557 -846
O14 -5.345 -2.206 1.178 1060 238 -667
O15 -4.705 -3.169 -0.679 574 1496 1393
C16 -2.511 -1.591 -0.881 1876 1897 622
C17 -1.359 -0.764 -0.923 -1984 -917 359
H18 -0.581 4.402 -0.880 -199 5 -84
H19 -0.034 3.743 0.760 -221 19 -107
H20 -0.579 2.125 -1.802 317 -19 377
H21 0.272 1.397 1.031 221 232 1154
H22 1.920 1.131 -0.866 -783 -881 334
H23 1.056 -1.338 0.591 818 754 -451
H24 3.497 -1.742 0.663 -364 626 -392
H25 5.871 0.483 -0.668 118 168 39
H26 5.639 -1.228 -0.156 -286 945 15
H27 5.296 0.098 1.032 370 -63 -977
H28 -1.866 0.955 1.968 65 -542 -540
H29 -3.812 -0.517 2.081 516 -186 -1025
H30 -2.657 -2.265 -1.638 -605 -1549 -1517
H31 -0.692 -0.841 -1.737 697 -34 -647

**O=[N+]([O-])/C=C\C=C\OC(F)(F)F**

Energy above the relaxed shape: 686 meV

atom x y z Fx Fy Fz
O1 0.604 1.041 -2.925 -45 -10 8
N2 1.782 1.135 -2.607 73 13 2
O3 2.676 1.534 -3.346 -52 -19 28
C4 2.197 0.760 -1.273 124 37 -48
C5 1.384 0.312 -0.307 -28 51 -167
C6 -0.042 0.092 -0.316 71 -1071 3350
C7 -0.559 -0.384 0.908 -4360 2665 -10173
O8 -1.979 -0.566 0.824 1734 -130 1188
C9 -2.477 -1.039 1.991 -271 30 -291
F10 -2.221 -0.218 3.008 5 33 119
F11 -3.776 -1.162 1.854 -143 -40 62
F12 -1.958 -2.225 2.305 22 -73 75
H13 3.258 0.889 -1.144 -20 -4 -9
H14 1.892 0.087 0.624 12 6 -23
H15 -0.625 0.293 -1.200 -226 -112 233
H16 -0.089 -0.576 1.713 3104 -1373 5647